Isomers, computed (gas phase, 298.15 K)

C13H12FNS (±1.1 kJ/mol):

isomer: enthalpy above the lowest of these (kJ/mol)
C/N=C(\Cc1ccc(F)cc1)c1cccs1: 0.0
C/N=C(/Cc1ccc(F)cc1)c1cccs1: 6.0

C5H10BrClN2O2S (±0.9 kJ/mol):

N[C@H]1C[C@H](Cl)SN[C@@](O)(Br)[C@@H]1O: 0.0
N[C@H]1C[C@H](Cl)SN[C@](O)(Br)[C@H]1O: 3.8
N[C@H]1C[C@@H](Cl)SN[C@](O)(Br)[C@H]1O: 5.5
N[C@H]1C[C@H](Cl)SN[C@](O)(Br)[C@@H]1O: 14.3

C10H12FP (±2 kJ/mol):

CP(C)/C=C/c1cccc(F)c1: 0.0
Fc1ccc(C[P@H]C2CC2)cc1: 63.6
Fc1ccc([P@H]CC2CC2)cc1: 73.3

C17H24N4O (±1.3 kJ/mol):

c1ccc2c(c1)nnn2CN[C@H]1CO[C@H]2CCCCC[C@@H]2C1: 0.0
c1ccc2c(c1)nnn2CN[C@H]1CO[C@@H]2CCCCC[C@@H]2C1: 1.7
c1ccc2c(c1)nnn2CN[C@H]1CO[C@@H]2CCCCC[C@H]2C1: 2.0
c1ccc2c(c1)nnn2CN[C@H]1CO[C@H]2CCCCC[C@H]2C1: 11.7

C11H10F3NO3 (±1.2 kJ/mol):

Nc1ccc(/C(O)=C/C(=O)COC(F)(F)F)cc1: 0.0
Nc1ccc(/C(O)=C\C(=O)COC(F)(F)F)cc1: 58.9

C3H8N2O2S (±1.5 kJ/mol):

CS(=O)(=O)C/N=C\N: 0.0
C/N=N/CS(C)(=O)=O: 130.3
NC[C@H](S)C[N+](=O)[O-]: 209.5
CSCNC[N+](=O)[O-]: 234.0
C[C@H](CS)N[N+](=O)[O-]: 249.0
C[S@](=O)[C@@H](CN)N=O: 272.5

C16H22O2 (±1.2 kJ/mol):

C=CO[C@H](/C=C/c1ccc(OC)cc1)C(C)(C)C: 0.0
C=CO[C@H](/C=C\c1ccc(OC)cc1)C(C)(C)C: 11.6

C6H15NO2 (±1.7 kJ/mol):

CC[C@H](O)[C@H](O)CCN: 0.0
CC[C@](O)(CCN)OC: 13.1
CCC[C@](O)(CN)OC: 16.2